# Conformers of O=[N+]([O-])[C@H]1CC[C@@H]2C[C@H]3CC[C@H](C#C[C@@H]4N[C@H]4S)[C@@H]3[C@@H]21 (calculated, gas phase, atoms numbered as in the SMILES, hydrogens last, from a machine-learned potential, ±0.004 eV)

| conformer | shape | relative energy (eV) |
| --- | --- | --- |
| 1 | O1-N2-C4-C5 -95°; N16-C17-S18-H38 160°; hydrogen bond N16-H···O3 2.12 Å | 0.000 |
| 2 | O1-N2-C4-C5 42°; N16-C17-S18-H38 -82° | 0.003 |
| 3 | O1-N2-C4-C5 -134°; N16-C17-S18-H38 143° | 0.066 |
| 4 | O1-N2-C4-C5 -70°; N16-C17-S18-H38 -71°; hydrogen bond N16-H···O3 2.14 Å | 0.072 |
| 5 | O1-N2-C4-C5 -66°; N16-C17-S18-H38 160°; hydrogen bond N16-H···O3 2.13 Å | 0.075 |